## Electron affinities of radicals, computed (isolated molecules, 298.15 K, ±0.6 kcal/mol)

radical: anion | electron affinity (kcal/mol)
- C=C[C](CS(C)(=O)=O)C(=O)NC[N+](=O)[O-]: C=C[C-](CS(C)(=O)=O)C(=O)NC[N+](=O)[O-] | 62.6
- C=CC([CH]S(C)(=O)=O)C(=O)NC[N+](=O)[O-]: C=CC([CH-]S(C)(=O)=O)C(=O)NC[N+](=O)[O-] | 63.5
- [CH2]S(=O)(=O)CC(C=C)C(=O)NC[N+](=O)[O-]: C=CC(CS([CH2-])(=O)=O)C(=O)NC[N+](=O)[O-] | 69.5
- C=CC(CS(C)(=O)=O)C(=O)[N]C[N+](=O)[O-]: C=CC(CS(C)(=O)=O)C(=O)[N-]C[N+](=O)[O-] | 94.9